Isomers (calculated, isolated molecules, 298.15 K, from a machine-learned potential, ±0.5 kcal/mol)

**C6H12N2O2S2**

| isomer | relative enthalpy (kcal/mol) |
| --- | --- |
| NCCS[C@H]1CSC[C@@H]1[N+](=O)[O-] | 91.0 |
| CS(=O)(=O)NC(=S)NC1CCC1 | 42.0 |
| NS(=O)(=O)[C@H]1NC[C@@H]2CCS[C@@H]21 | 28.2 |
| CC(=O)NCSSCNC(C)=O | 0.0 |

**C7H4N2O3**

| isomer | relative enthalpy (kcal/mol) |
| --- | --- |
| O=[N+]([O-])c1cccc2cnoc12 | 74.8 |
| O=[N+]([O-])c1ccc2ocnc2c1 | 43.5 |
| O=C(O)c1cnnc2occc12 | 0.0 |

**C3H3BrN4O2S**

| isomer | relative enthalpy (kcal/mol) |
| --- | --- |
| O/N=C/[C@H](Br)Sc1nnno1 | 51.6 |
| NS(=O)(=O)c1nncc(Br)n1 | 0.0 |